# Conformers, computed (isolated molecules, atoms numbered as in the SMILES, hydrogens last, machine-learned potential, ±0.004 eV)

## O/N=C\[C@@H]1C[C@@H]2CCNNC[C@H]2C1

| conformer | shape | ΔE (eV) |
| --- | --- | --- |
| 1 | H14-O1-N2-C3 -179°; N2-C3-C4-C5 -88° | 0.000 |
| 2 | H14-O1-N2-C3 -179°; N2-C3-C4-C5 -107° | 0.026 |
| 3 | H14-O1-N2-C3 178°; N2-C3-C4-C5 -164° | 0.043 |
| 4 | H14-O1-N2-C3 -180°; N2-C3-C4-C5 66° | 0.060 |
| 5 | H14-O1-N2-C3 180°; N2-C3-C4-C5 62° | 0.081 |

## N[C@@H](C(=O)NCC1CCC1)[N+](=O)[O-]

| conformer | shape | ΔE (eV) |
| --- | --- | --- |
| 1 | H14-N1-C2-C3 -37°; N1-C2-C3-O4 22°; C2-C3-N5-C6 -169°; C3-N5-C6-C7 83°; N5-C6-C7-C8 66° | 0.000 |
| 2 | H14-N1-C2-C3 -162°; N1-C2-C3-O4 18°; C2-C3-N5-C6 -170°; C3-N5-C6-C7 78°; N5-C6-C7-C8 169° | 0.029 |
| 3 | H14-N1-C2-C3 -162°; N1-C2-C3-O4 17°; C2-C3-N5-C6 -176°; C3-N5-C6-C7 -144°; N5-C6-C7-C8 67° | 0.044 |
| 4 | H14-N1-C2-C3 168°; N1-C2-C3-O4 158°; C2-C3-N5-C6 -175°; C3-N5-C6-C7 99°; N5-C6-C7-C8 -169° | 0.074 |
| 5 | H14-N1-C2-C3 169°; N1-C2-C3-O4 157°; C2-C3-N5-C6 -175°; C3-N5-C6-C7 83°; N5-C6-C7-C8 69° | 0.076 |

## CO/C(Cc1ccccc1)=N/CS(C)(=O)=O

| conformer | shape | ΔE (eV) |
| --- | --- | --- |
| 1 | C1-O2-C3-C4 -179°; O2-C3-C4-C5 106°; C3-C4-C5-C6 132°; C3-N11-C12-S13 -94°; N11-C12-S13-C14 -59° | 0.000 |
| 2 | C1-O2-C3-C4 -179°; O2-C3-C4-C5 -42°; C3-C4-C5-C6 100°; C3-N11-C12-S13 -94°; N11-C12-S13-C14 -56° | 0.046 |
| 3 | C1-O2-C3-C4 -175°; O2-C3-C4-C5 76°; C3-C4-C5-C6 -136°; C3-N11-C12-S13 130°; N11-C12-S13-C14 57° | 0.052 |
| 4 | C1-O2-C3-C4 -177°; O2-C3-C4-C5 102°; C3-C4-C5-C6 121°; C3-N11-C12-S13 127°; N11-C12-S13-C14 -57° | 0.054 |

## CO/C(Cc1ccccc1)=N\CS(C)(=O)=O

| conformer | shape | ΔE (eV) |
| --- | --- | --- |
| 1 | C1-O2-C3-C4 8°; O2-C3-C4-C5 70°; C3-C4-C5-C6 27°; C3-N11-C12-S13 -107°; N11-C12-S13-C14 -59° | 0.000 |
| 2 | C1-O2-C3-C4 25°; O2-C3-C4-C5 65°; C3-C4-C5-C6 43°; C3-N11-C12-S13 91°; N11-C12-S13-C14 62° | 0.044 |

## COOC(=O)C[N+](=O)[O-]

| conformer | shape | ΔE (eV) |
| --- | --- | --- |
| 1 | C1-O2-O3-C4 -89°; O2-O3-C4-O5 0°; O3-C4-C6-N7 -94°; C4-C6-N7-O8 -168° | 0.000 |
| 2 | C1-O2-O3-C4 -91°; O2-O3-C4-O5 7°; O3-C4-C6-N7 -145°; C4-C6-N7-O8 -116° | 0.008 |
| 3 | C1-O2-O3-C4 137°; O2-O3-C4-O5 179°; O3-C4-C6-N7 180°; C4-C6-N7-O8 -89° | 0.062 |

## C=CCC(=O)OC(=O)CCN

| conformer | shape | ΔE (eV) |
| --- | --- | --- |
| 1 | C1-C2-C3-C4 126°; C2-C3-C4-O5 9°; C3-C4-O6-C7 78°; C4-O6-C7-O8 1°; O6-C7-C9-C10 177° | 0.000 |
| 2 | C1-C2-C3-C4 128°; C2-C3-C4-O5 9°; C3-C4-O6-C7 170°; C4-O6-C7-O8 149°; O6-C7-C9-C10 -159° | 0.007 |
| 3 | C1-C2-C3-C4 -116°; C2-C3-C4-O5 123°; C3-C4-O6-C7 -154°; C4-O6-C7-O8 32°; O6-C7-C9-C10 -172° | 0.017 |
| 4 | C1-C2-C3-C4 127°; C2-C3-C4-O5 9°; C3-C4-O6-C7 171°; C4-O6-C7-O8 155°; O6-C7-C9-C10 -163° | 0.035 |
| 5 | C1-C2-C3-C4 -129°; C2-C3-C4-O5 -26°; C3-C4-O6-C7 41°; C4-O6-C7-O8 11°; O6-C7-C9-C10 -173° | 0.075 |